## Conformers (computed, gas phase, atoms numbered as in the SMILES, hydrogens last, from a machine-learned potential, ±0.4 kJ/mol)

### Cc1ccc(/N=C/C=C/Oc2ccccc2)cc1

conformer	shape	relative energy (kJ/mol)
1	C4-C5-N6-C7 44°; N6-C7-C8-C9 -179°; C8-C9-O10-C11 -158°; C9-O10-C11-C12 34°	0.0
2	C4-C5-N6-C7 -42°; N6-C7-C8-C9 179°; C8-C9-O10-C11 -160°; C9-O10-C11-C12 -150°	0.0
3	C4-C5-N6-C7 -41°; N6-C7-C8-C9 -178°; C8-C9-O10-C11 163°; C9-O10-C11-C12 -36°	0.1
4	C4-C5-N6-C7 139°; N6-C7-C8-C9 179°; C8-C9-O10-C11 -2°; C9-O10-C11-C12 -87°	0.5
5	C4-C5-N6-C7 -43°; N6-C7-C8-C9 179°; C8-C9-O10-C11 3°; C9-O10-C11-C12 82°	0.6

### Cc1ccc(/N=C\C=C/Oc2ccccc2)cc1

conformer	shape	relative energy (kJ/mol)
1	C4-C5-N6-C7 -119°; N6-C7-C8-C9 -178°; C8-C9-O10-C11 159°; C9-O10-C11-C12 150°	0.0
2	C4-C5-N6-C7 120°; N6-C7-C8-C9 178°; C8-C9-O10-C11 -157°; C9-O10-C11-C12 32°	0.0
3	C4-C5-N6-C7 -114°; N6-C7-C8-C9 179°; C8-C9-O10-C11 161°; C9-O10-C11-C12 -33°	0.1
4	C4-C5-N6-C7 100°; N6-C7-C8-C9 -177°; C8-C9-O10-C11 -160°; C9-O10-C11-C12 35°	0.3
5	C4-C5-N6-C7 104°; N6-C7-C8-C9 -178°; C8-C9-O10-C11 -161°; C9-O10-C11-C12 -147°	0.3

### CC[C@H]1CCC[C@H](CCN2NC[C@](CNO)(S(N)(=O)=O)[C@H]2C#N)C1

conformer	shape	relative energy (kJ/mol)
1	C1-C2-C3-C4 65°; C6-C7-C8-C9 -60°; C7-C8-C9-N10 -174°; C8-C9-N10-N11 -70°; C12-C13-C14-N15 -92°; C2 on C3 axial; C8 on C7 equatorial; hydrogen bond O16-H···O19 2.03 Å	0.0
2	C1-C2-C3-C4 64°; C6-C7-C8-C9 173°; C7-C8-C9-N10 -65°; C8-C9-N10-N11 -150°; C12-C13-C14-N15 54°; C2 on C3 axial; C8 on C7 equatorial; hydrogen bond O16-H···N23 2.24 Å	5.4
3	C1-C2-C3-C4 174°; C6-C7-C8-C9 -66°; C7-C8-C9-N10 178°; C8-C9-N10-N11 -70°; C12-C13-C14-N15 -45°; C2 on C3 axial; C8 on C7 equatorial; hydrogen bond N15-H···O20 2.26 Å	14.7
4	C1-C2-C3-C4 69°; C6-C7-C8-C9 86°; C7-C8-C9-N10 -62°; C8-C9-N10-N11 -69°; C12-C13-C14-N15 58°; hydrogen bond N11-H···O16 2.06 Å	26.0
5	C1-C2-C3-C4 -54°; C6-C7-C8-C9 179°; C7-C8-C9-N10 -171°; C8-C9-N10-N11 178°; C12-C13-C14-N15 48°; hydrogen bond O16-H···N23 2.22 Å	27.0

### CC[C@H]1CCC[C@@H](CCN2NC[C@](CNO)(S(N)(=O)=O)[C@H]2C#N)C1

conformer	shape	relative energy (kJ/mol)
1	C1-C2-C3-C4 -63°; C6-C7-C8-C9 179°; C7-C8-C9-N10 49°; C8-C9-N10-N11 66°; C12-C13-C14-N15 -54°; C2 on C3 equatorial; C8 on C7 equatorial; hydrogen bond O16-H···O19 1.96 Å	0.0
2	C1-C2-C3-C4 63°; C6-C7-C8-C9 -66°; C7-C8-C9-N10 -177°; C8-C9-N10-N11 -70°; C12-C13-C14-N15 177°; C2 on C3 equatorial; C8 on C7 equatorial; hydrogen bond N18-H···O16 1.97 Å	6.6
3	C1-C2-C3-C4 63°; C6-C7-C8-C9 66°; C7-C8-C9-N10 -175°; C8-C9-N10-N11 -55°; C12-C13-C14-N15 -66°; C2 on C3 equatorial; C8 on C7 equatorial	14.2
4	C1-C2-C3-C4 62°; C6-C7-C8-C9 -71°; C7-C8-C9-N10 172°; C8-C9-N10-N11 -59°; C12-C13-C14-N15 -162°; C2 on C3 equatorial; C8 on C7 equatorial; hydrogen bond O16-H···O19 2.05 Å	14.3

### CC(=O)Nc1cnn(C(=O)O)n1

conformer	shape	relative energy (kJ/mol)
1	C1-C2-N4-C5 -180°; C2-N4-C5-C6 0°; N7-N8-C9-O10 180°; N8-C9-O11-H18 0°; hydrogen bond O11-H···N7 2.00 Å	0.0
2	C1-C2-N4-C5 180°; C2-N4-C5-C6 0°; N7-N8-C9-O10 0°; N8-C9-O11-H18 0°; hydrogen bond O11-H···N12 1.99 Å	5.5
3	C1-C2-N4-C5 -179°; C2-N4-C5-C6 0°; N7-N8-C9-O10 180°; N8-C9-O11-H18 -180°	9.8
4	C1-C2-N4-C5 180°; C2-N4-C5-C6 1°; N7-N8-C9-O10 0°; N8-C9-O11-H18 180°	11.2
5	C1-C2-N4-C5 1°; C2-N4-C5-C6 180°; N7-N8-C9-O10 -180°; N8-C9-O11-H18 0°; hydrogen bond O11-H···N7 2.01 Å	18.0

### CC[C@@H]1C=C[C@H](CCl)C=C1

conformer	shape	relative energy (kJ/mol)
1	C1-C2-C3-C4 63°; C5-C6-C7-Cl8 65°	0.0
2	C1-C2-C3-C4 63°; C5-C6-C7-Cl8 -63°	2.3
3	C1-C2-C3-C4 -63°; C5-C6-C7-Cl8 171°	2.3
4	C1-C2-C3-C4 -173°; C5-C6-C7-Cl8 -64°	3.7